Bond strengths, computed (gas phase, 298.15 K, ±0.03 eV)

C=C(COC=CC1CC1)C(C)=O:

bond: radicals formed; bond dissociation enthalpy (eV)
C-C: C=[C]C(C)=O + [CH2]OC=CC1CC1; 4.215
C-O: [CH2]C(=C)C(C)=O + [O]C=CC1CC1; 2.013
C-O: C=C(C[O])C(C)=O + [CH]=CC1CC1; 4.310
C-C: [CH]=COCC(=C)C(C)=O + [CH]1CC1; 4.807
C-C: C=[C]COC=CC1CC1 + C[C]=O (acetyl radical); 4.114
C-C: C=C([C]=O)COC=CC1CC1 + [CH3] (methyl radical); 3.684
C-H: [CH]=C(COC=CC1CC1)C(C)=O + [H] (hydrogen atom); 4.839
C-H: C=C([CH]OC=CC1CC1)C(C)=O + [H] (hydrogen atom); 3.562
C-H: C=C(CO[C]=CC1CC1)C(C)=O + [H] (hydrogen atom); 4.746
C-H: C=C(COC=[C]C1CC1)C(C)=O + [H] (hydrogen atom); 4.681
C-H: C=C(COC=C[C]1CC1)C(C)=O + [H] (hydrogen atom); 4.135
C-H: C=C(COC=CC1[CH]C1)C(C)=O + [H] (hydrogen atom); 4.698
C-H: [CH2]C(=O)C(=C)COC=CC1CC1 + [H] (hydrogen atom); 4.196

C=C(COC=CC1CCC1)c1ccncc1:

C-C: C=[C]c1ccncc1 + [CH2]OC=CC1CCC1; 3.986
C-O: [CH2]C(=C)c1ccncc1 + [O]C=CC1CCC1; 2.085
C-O: C=C(C[O])c1ccncc1 + [CH]=CC1CCC1; 4.417
C-C: [CH]=COCC(=C)c1ccncc1 + [CH]1CCC1; 4.495
C-C: C=[C]COC=CC1CCC1 + [c]1ccncc1; 4.991
C-H: [CH]=C(COC=CC1CCC1)c1ccncc1 + [H] (hydrogen atom); 4.875
C-H: C=C([CH]OC=CC1CCC1)c1ccncc1 + [H] (hydrogen atom); 3.621
C-H: C=C(CO[C]=CC1CCC1)c1ccncc1 + [H] (hydrogen atom); 4.687
C-H: C=C(COC=[C]C1CCC1)c1ccncc1 + [H] (hydrogen atom); 4.782
C-H: C=C(COC=C[C]1CCC1)c1ccncc1 + [H] (hydrogen atom); 3.750
C-H: C=C(COC=CC1[CH]CC1)c1ccncc1 + [H] (hydrogen atom); 4.364
C-H: C=C(COC=CC1C[CH]C1)c1ccncc1 + [H] (hydrogen atom); 4.351
C-H: C=C(COC=CC1CCC1)c1[c]cncc1 + [H] (hydrogen atom); 4.897
C-H: C=C(COC=CC1CCC1)c1c[c]ncc1 + [H] (hydrogen atom); 4.659